## Conformers of O=C(O)C[C@@H]1CC[C@@H](Cl)C1, calculated (isolated molecules, atoms numbered as in the SMILES, hydrogens last, from a machine-learned potential, ±0.4 kJ/mol)

| conformer | shape | energy above the lowest (kJ/mol) |
| --- | --- | --- |
| 1 | O1-C2-O3-H11 0°; O1-C2-C4-C5 1°; C2-C4-C5-C6 58° | 0.00 |
| 2 | O1-C2-O3-H11 0°; O1-C2-C4-C5 -4°; C2-C4-C5-C6 -66° | 2.05 |
| 3 | O1-C2-O3-H11 0°; O1-C2-C4-C5 108°; C2-C4-C5-C6 -61° | 3.95 |
| 4 | O1-C2-O3-H11 0°; O1-C2-C4-C5 3°; C2-C4-C5-C6 64° | 4.09 |